Calculated conformers of C1CC[C@]2(C[C@H]3CCOC3)CCCC[C@H]2SC1 (gas phase, atoms numbered as in the SMILES, hydrogens last, ±0.1 kcal/mol)

conformer,shape,energy above the lowest (kcal/mol)
1,C3-C4-C5-C6 -60°; C4-C5-C6-C7 156°; C3 on C4 equatorial; C5 on C4 axial; S16 on C15 equatorial,0.00
2,C3-C4-C5-C6 -58°; C4-C5-C6-C7 84°; C3 on C4 equatorial; C5 on C4 axial; S16 on C15 equatorial,0.11
3,C3-C4-C5-C6 69°; C4-C5-C6-C7 93°; C3 on C4 equatorial; C5 on C4 axial; S16 on C15 equatorial,1.16
4,C3-C4-C5-C6 -62°; C4-C5-C6-C7 153°; C3 on C4 equatorial; C5 on C4 axial; S16 on C15 equatorial,1.60
5,C3-C4-C5-C6 -78°; C4-C5-C6-C7 70°; C3 on C4 equatorial; C5 on C4 axial; S16 on C15 equatorial,2.18